Starfish cut from germanium, Ge17H22, heated, 1.5 ps at each temperature, computed:

| temperature (K) | bonds left from before heating | pieces | outcome |
| --- | --- | --- | --- |
| 300 | 100% | 1 | holds its shape |
| 700 | 100% | 1 | holds its shape |
| 1100 | 100% | 1 | holds its shape |
| 1600 | 100% | 1 | holds its shape |
| 2200 | 100% | 1 | holds its shape |

Relaxed (Å):
Ge (-5.56, -0.02, 0.14); Ge (-4.22, -1.38, -1.33); Ge (-4.12, 1.51, 1.31); Ge (-2.87, -2.72, 0.14); Ge (-2.87, -0.04, -2.83); Ge (-2.27, 0.56, 2.56); Ge (-2.85, 2.86, -0.23); Ge (-1.33, -1.29, 1.31); Ge (-1.42, 1.41, -1.55); Ge (-1.48, 4.13, 1.29); Ge (0.02, -0.03, -0.23); Ge (0.01, 2.84, -2.86); Ge (-0.53, 2.29, 2.54); Ge (0.04, 5.55, 0.08); Ge (1.31, 1.33, 1.29); Ge (1.37, 4.19, -1.39); Ge (2.73, 2.85, 0.07); H (-6.58, 0.80, -0.64); H (-6.31, -0.92, 1.11); H (-5.13, -2.29, -2.16); H (-4.93, 2.43, 2.23); H (-2.06, -3.75, -0.64); H (-3.78, -3.46, 1.12); H (-2.04, -0.96, -3.72); H (-3.79, 0.79, -3.72); H (-2.67, 0.17, 3.98); H (-3.69, 3.70, -1.19); H (-0.41, -2.11, 2.23); H (-2.39, 4.96, 2.20); H (0.86, -0.88, -1.19); H (0.92, 2.00, -3.76); H (-0.83, 3.75, -3.75); H (-0.12, 2.69, 3.96); H (0.97, 6.30, 1.04); H (-0.78, 6.57, -0.69); H (2.13, 0.42, 2.20); H (2.28, 5.09, -2.23); H (3.49, 3.77, 1.02); H (3.74, 2.01, -0.71)